Reaction enthalpies from bond strengths, calculated (isolated molecules, 298.15 K, bond dissociation enthalpies in kJ/mol, ±2 kJ/mol):

C#CCC=Cc1ccccc1 + BrBr -> BrCC=Cc1ccccc1 + C#CBr
Broken: C-C in C#CCC=Cc1ccccc1 441.8, Br-Br in BrBr 192.5
Formed: C-Br in BrCC=Cc1ccccc1 217.8, C-Br in C#CBr 398.6
ΔH = 634.3 - 616.4 = 17.9 kJ/mol

C(=CC1CC1)CC1CCC1 + O -> OCC=CC1CC1 + C1CCC1
Broken: C-C in C(=CC1CC1)CC1CCC1 309.8, O-H in O 496.4
Formed: C-O in OCC=CC1CC1 323.4, C-H in C1CCC1 417.6
ΔH = 806.2 - 741.0 = 65.2 kJ/mol

C=C(C)C=CCCl + S -> SCCl + C=CC(=C)C
Broken: C-C in C=C(C)C=CCCl 417.5, S-H in S 380.5
Formed: C-S in SCCl 297.5, C-H in C=CC(=C)C 465.5
ΔH = 798.0 - 763.0 = 35.0 kJ/mol

C=C(C)C=CCS + CCl -> C + C=C(C=CCS)CCl
Broken: H-C in C=C(C)C=CCS 380.4, C-Cl in CCl 349.7
Formed: H-C in C 438.0, C-Cl in C=C(C=CCS)CCl 302.0
ΔH = 730.1 - 740.0 = -9.9 kJ/mol